Electron affinities of radicals, computed (isolated molecules, 298.15 K, ±0.5 kcal/mol):

{"radical": "O=CCC(=O)[CH]C(=O)O", "anion": "O=CCC(=O)[CH-]C(=O)O", "electron_affinity_kcal_per_mol": 84.1}
{"radical": "O=C[CH]C(=O)CC(=O)O", "anion": "O=C[CH-]C(=O)CC(=O)O", "electron_affinity_kcal_per_mol": 86.5}
{"radical": "[O]C(=O)CC(=O)CC=O", "anion": "O=CCC(=O)CC(=O)[O-]", "electron_affinity_kcal_per_mol": 95.7}